Geometry (calculated, isolated molecules, Å, at the energy minimum):

28
C9H17NO
H -1.14 2.01 2.12
H 2.77 -3.11 -1.39
C -0.74 1.02 1.88
H -1.86 2.20 -1.61
H 1.45 0.14 -1.37
H 1.92 -0.73 1.82
H 0.01 1.61 -0.03
C -1.58 0.31 -0.61
H 1.19 1.80 2.54
H 2.49 -2.24 0.13
C 0.71 -0.61 -1.05
H -2.20 -0.46 -0.15
C -0.54 0.76 0.40
C -0.67 -0.35 -1.69
H 0.70 0.34 3.39
C 2.46 -2.16 -0.96
C -2.46 1.41 -1.16
H 3.16 -1.38 -1.26
C 0.43 -0.40 0.43
H -1.41 0.27 2.30
H -3.13 1.03 -1.93
H -0.12 -1.30 0.78
H -0.58 0.30 -2.56
O 1.16 -1.89 -1.42
N 1.43 0.04 1.39
C 0.70 0.84 2.42
H -1.08 -1.30 -2.04
H -3.07 1.86 -0.38
SMILES: CO[C@H]1C[C@H](C)[C@H]2CCN[C@@H]21

28
C9H17NO
H 2.15 0.55 -1.36
H 1.20 0.61 3.09
H -0.20 -1.74 0.62
H 1.95 -1.77 1.83
H 0.46 1.15 0.04
H 0.27 -0.88 3.26
C 1.53 -0.83 1.47
H 0.87 -2.23 -1.41
C 0.53 -0.98 0.33
H -2.24 2.28 0.61
C -0.20 0.34 0.39
H -2.03 -0.54 -0.30
C 0.64 -0.15 2.54
H 2.99 -0.99 -1.17
H -0.65 1.41 2.09
C 0.83 -1.17 -1.16
H 2.22 -0.59 -2.70
H -3.51 1.17 0.06
C -2.76 1.89 -0.27
H -3.26 2.71 -0.78
C -1.26 0.14 -0.68
H -0.14 0.28 -2.50
H 2.35 -0.18 1.17
H -1.03 -1.23 -2.37
O -1.87 1.31 -1.19
N -0.52 0.45 1.81
C -0.43 -0.51 -1.81
C 2.12 -0.51 -1.62
SMILES: CO[C@H]1C[C@@H](C)[C@H]2CCN[C@@H]21

38
C13H19N3O3
C -0.62 0.17 1.24
C 1.12 -0.24 2.89
C 0.51 0.61 -3.45
H 2.98 0.22 -2.67
C 1.83 0.59 -4.18
C -0.60 -0.09 -3.94
H -1.20 -1.68 -0.57
H -2.08 2.59 -0.50
H 2.18 -0.48 2.80
C 0.32 1.30 -2.28
H 1.13 1.85 -1.81
H 0.74 -2.21 2.05
H -1.72 -0.63 2.85
H -1.93 -3.25 -0.16
H 1.95 -0.38 -4.67
O -1.82 -1.98 1.40
H 1.83 1.35 -4.96
C 0.86 0.48 4.21
H 1.15 -0.15 5.05
C 0.25 -1.51 2.72
H -2.38 0.34 0.33
C -1.05 -1.01 2.08
N -1.78 -0.13 -3.33
H -0.39 2.47 -0.01
H 0.07 -2.01 3.67
N -1.95 0.54 -2.19
H -0.26 -2.88 0.34
H 1.43 1.41 4.27
C -1.25 1.89 -0.36
H 1.01 1.65 1.65
C 0.68 0.62 1.73
C -0.93 1.23 -1.67
N -1.64 0.95 0.68
H -0.53 -0.67 -4.85
O 0.61 -0.10 0.48
O 2.92 0.89 -3.35
C -1.26 -2.47 0.19
H -0.19 0.73 4.32
SMILES: CO[C@H]1C[C@H](C)[C@H]2O[C@@]12NCc1cc(CO)cnn1

38
C13H19N3O3
H 2.51 3.73 -0.44
H -3.43 -1.97 -2.83
O 2.28 0.99 -0.81
C -0.00 0.79 -0.02
C 0.21 2.29 0.24
N 1.63 -1.18 0.12
H -3.13 -2.92 0.76
H 0.48 -0.22 2.42
C 2.28 3.74 0.62
C 1.41 0.21 0.04
C -2.23 -2.23 -1.05
C 0.07 -2.02 -1.57
O -3.57 -0.91 0.42
H 3.24 0.95 1.10
H -4.29 -2.55 -0.52
O -0.89 0.17 0.91
N -0.19 -1.80 -2.86
C -3.36 -2.23 -0.06
H 3.22 3.84 1.17
C -2.43 -2.01 -2.42
C 1.55 2.46 0.99
H -0.45 0.61 -0.99
H -0.49 1.26 2.63
H 2.06 -1.41 -1.96
H -1.25 -0.33 2.83
H 0.27 2.80 -0.72
C -0.50 0.23 2.27
H 1.94 -2.89 -1.01
H -0.64 2.70 0.78
C 2.31 1.21 0.61
H -0.66 -2.46 0.40
C -0.92 -2.30 -0.63
H -2.70 -0.51 0.59
H 1.67 4.61 0.83
C 1.51 -1.90 -1.16
H 1.38 2.43 2.07
N -1.45 -1.83 -3.29
H 2.55 -1.35 0.51
SMILES: CO[C@H]1C[C@H](C)[C@@H]2O[C@@]21NCc1cc(CO)cnn1

36
C12H19FN2O2
H -0.26 0.56 0.92
H -0.28 -0.43 -1.96
C -0.18 0.37 -1.21
C -4.34 1.20 1.12
H 3.26 0.63 -1.25
H -3.06 0.91 3.50
O -4.61 0.86 -0.20
C 2.30 0.12 -1.15
H 2.28 -0.69 -1.89
F -3.70 -0.40 -1.82
H 2.20 2.18 -2.96
H -5.04 1.86 1.59
H 0.82 -2.04 -0.26
H 3.61 -1.01 2.36
C -2.70 -0.16 0.38
H -1.01 1.06 -1.37
H -1.99 -0.19 2.89
C 2.22 -0.50 0.23
H 0.79 -1.59 1.45
H 1.16 0.89 -3.56
N -2.48 0.67 2.71
C 1.15 1.08 -1.41
C -3.19 0.59 1.51
H 0.45 2.40 -2.99
C -3.61 0.07 -0.59
H 2.73 -2.51 2.01
O 3.31 -1.40 0.35
H -1.63 -1.73 -0.25
C 3.53 -1.85 1.67
C 1.25 1.68 -2.81
C 0.87 -1.19 0.44
N -1.55 -0.97 0.41
C -0.29 -0.24 0.18
H 2.33 0.29 0.99
H 4.46 -2.41 1.66
H 1.21 1.90 -0.69
SMILES: CO[C@H]1C[C@@H](C)C[C@@H](Nc2c(N)coc2F)C1

39
C15H22OS
H -1.99 4.47 0.42
C 1.44 -4.30 1.79
H -0.08 1.52 3.42
C -0.99 4.06 0.28
H -0.43 -0.21 3.58
H -2.01 0.43 -0.63
H -0.70 1.28 -5.26
S -0.83 2.01 -3.02
H 0.71 0.71 -4.35
C -0.35 -2.38 -0.95
H -0.47 4.08 1.24
C -0.03 -0.89 0.92
C 0.29 -3.41 -0.26
H 0.78 2.83 -0.90
H -1.21 0.80 1.41
H -0.73 -2.56 -1.95
H 0.99 -1.77 2.59
H -1.61 -0.47 -2.08
H 1.21 0.34 3.21
C -0.21 1.08 -1.59
C 0.70 1.51 0.78
C 0.78 -3.20 1.02
H 0.41 -4.38 -0.73
C 0.61 -1.93 1.59
H -0.45 4.67 -0.44
C -1.18 -0.03 -1.18
O -1.15 2.74 -0.20
H 1.67 1.07 0.54
C -0.52 -1.12 -0.38
H 2.24 -3.91 2.43
H 0.73 -4.81 2.43
H 1.88 -5.04 1.12
C 0.08 2.09 -0.49
C 0.15 0.53 3.02
C -0.17 0.49 1.53
H -0.85 -0.11 -4.18
H 0.90 2.35 1.45
C -0.36 0.85 -4.32
H 0.75 0.64 -1.89
SMILES: CO[C@H]1C[C@H](C)c2cc(C)ccc2C[C@H]1SC